Geometry and vibrations, computed (isolated molecules, Å, at the energy minimum)

**CS[C@@]1(Oc2ncc[nH]2)CCCCS1, C9H14N2OS2**

28
C9H14N2OS2
H 1.553 -1.315 0.491
H -1.859 1.931 -1.849
H -0.598 -3.479 0.701
C 1.850 2.932 0.794
H 1.029 -3.678 0.054
C -2.734 1.616 -1.286
C 0.994 1.224 -0.282
C -0.378 -0.715 1.223
C 2.825 2.076 0.374
H 0.503 -2.040 -1.765
H 3.888 2.163 0.512
H -3.397 2.463 -1.129
O 0.078 0.439 -0.896
C -0.947 -0.150 -0.076
C -0.281 -2.544 -1.200
H 0.035 0.107 1.814
S -1.709 -1.437 -1.086
C 0.699 -1.775 0.992
H 1.880 3.852 1.346
H -0.277 2.676 0.539
N 2.278 1.000 -0.299
C 0.210 -2.965 0.175
H -1.215 -1.134 1.784
H 1.048 -2.119 1.966
S -2.244 1.055 0.358
N 0.666 2.380 0.350
H -3.262 0.835 -1.824
H -0.634 -3.396 -1.780

Harmonic vibrations (cm^-1): 50, 63, 89, 102, 119, 150, 165, 200, 243, 244, 294, 321, 351, 370, 390, 410, 487, 517, 578, 651, 653, 691, 702, 725, 732, 766, 808, 841, 858, 867, 889, 925, 940, 972, 986, 989, 1000, 1017, 1083, 1092, 1094, 1129, 1134, 1177, 1191, 1209, 1277, 1282, 1292, 1330, 1356, 1376, 1383, 1394, 1409, 1469, 1470, 1478, 1486, 1490, 1492, 1507, 1531, 1591, 3031, 3035, 3049, 3056, 3059, 3078, 3088, 3102, 3118, 3152, 3160, 3264, 3289, 3614
Zero-point energy: 598.0 kJ/mol
Entropy at 298.15 K (vibrations below 60 cm^-1 counted as 60): 490.9 J/(mol K)
Rotational constants (GHz): 0.780, 0.515, 0.369

**CS[C@]1(Oc2nn[nH]n2)CC[C@@H](OC(=O)c2ccc[nH]2)CC1, C13H17N5O3S**

39
C13H17N5O3S
H -0.202 -0.705 2.851
H -1.388 -0.728 0.029
H -0.276 5.534 -0.341
N -1.385 -5.178 -0.782
C -2.530 4.254 -2.208
H 0.265 1.662 2.500
H -1.369 -2.083 1.145
C 0.533 -1.579 0.256
O 0.495 3.617 1.137
H -1.783 6.361 -2.199
C 2.962 -2.897 0.654
C -0.688 -0.215 2.006
N -0.247 -5.510 -1.353
S 1.367 -2.656 1.456
H -2.499 2.162 -1.414
H 2.820 -3.194 -0.383
H -3.280 4.242 -2.978
C -1.780 5.351 -1.831
H 2.296 -0.623 -0.519
C 0.133 1.006 1.642
H 2.066 0.147 1.854
N 0.613 -4.517 -1.517
C -2.126 3.170 -1.397
H -0.054 -6.452 -1.646
C -0.341 3.020 0.492
H 3.450 -3.707 1.190
C 1.484 0.620 1.060
H -1.678 0.100 2.333
C 1.327 -0.336 -0.115
H 0.778 0.153 -0.922
O 0.381 -2.266 -1.018
C -0.085 -3.514 -1.003
C -0.824 -1.193 0.840
H 3.582 -2.006 0.717
C -1.142 3.643 -0.551
H 2.016 1.518 0.750
N -1.304 -3.891 -0.554
O -0.638 1.723 0.648
N -0.946 4.967 -0.830

Harmonic vibrations (cm^-1): 22, 31, 36, 45, 64, 82, 96, 103, 119, 144, 160, 177, 205, 225, 240, 268, 306, 309, 346, 368, 388, 410, 436, 482, 497, 517, 566, 574, 583, 597, 622, 652, 682, 733, 741, 751, 762, 781, 786, 802, 814, 843, 863, 884, 899, 900, 941, 948, 970, 978, 983, 985, 997, 1029, 1046, 1052, 1059, 1076, 1102, 1104, 1131, 1143, 1149, 1171, 1193, 1196, 1204, 1261, 1267, 1270, 1286, 1314, 1344, 1355, 1360, 1363, 1374, 1378, 1386, 1404, 1412, 1458, 1475, 1478, 1481, 1487, 1488, 1490, 1493, 1500, 1509, 1560, 1598, 1750, 3048, 3050, 3054, 3055, 3060, 3100, 3103, 3109, 3111, 3123, 3143, 3150, 3254, 3268, 3278, 3664, 3666
Zero-point energy: 814.3 kJ/mol
Entropy at 298.15 K (vibrations below 60 cm^-1 counted as 60): 614.5 J/(mol K)
Rotational constants (GHz): 0.532, 0.128, 0.113

**CS[C@]1(Oc2nn[nH]n2)CC[C@H](OC(=O)c2ccc[nH]2)CC1, C13H17N5O3S**

39
C13H17N5O3S
H 3.759 -4.181 1.154
H -0.061 2.037 1.732
H 0.914 -7.104 0.150
C 0.801 -0.536 -0.404
H -1.159 -0.622 -1.245
H -3.054 3.097 -1.551
H 1.803 -0.200 -0.678
C 1.857 -3.957 0.315
H 0.666 1.742 -1.925
H 0.138 -0.630 -2.440
H -3.224 1.383 -2.045
O 2.892 -1.866 0.603
N 2.925 -4.639 0.832
N -2.054 5.145 -0.140
C 0.263 1.597 0.791
C 1.403 -6.156 0.289
N -0.660 4.469 1.471
C 0.890 -4.880 -0.032
H 3.381 -6.684 1.186
C -0.188 -0.192 -1.497
C 0.400 0.081 0.923
C 2.663 -5.971 0.821
H 1.150 -0.153 1.676
C -1.074 4.288 0.223
H -0.066 -4.644 -0.465
O 0.822 -1.973 -0.300
H -0.547 -0.362 1.238
C 1.930 -2.506 0.233
H -4.375 2.110 -0.912
N -2.277 5.896 0.908
C -0.300 1.320 -1.637
H -1.007 1.593 -2.420
C -3.336 2.097 -1.232
N -1.449 5.467 1.837
H 1.231 2.040 0.545
C -0.694 1.995 -0.331
H -1.417 5.877 2.754
S -2.380 1.612 0.216
O -0.566 3.410 -0.642

Harmonic vibrations (cm^-1): 24, 32, 36, 46, 66, 85, 91, 107, 115, 150, 163, 182, 184, 217, 233, 268, 280, 312, 344, 361, 368, 419, 452, 475, 484, 499, 566, 568, 575, 590, 622, 642, 653, 734, 739, 750, 762, 780, 801, 804, 815, 843, 844, 898, 899, 917, 943, 955, 971, 986, 988, 1004, 1010, 1037, 1050, 1053, 1066, 1075, 1104, 1118, 1131, 1146, 1160, 1170, 1194, 1204, 1207, 1271, 1279, 1285, 1286, 1300, 1340, 1347, 1355, 1356, 1362, 1366, 1390, 1406, 1419, 1458, 1476, 1481, 1485, 1488, 1490, 1493, 1502, 1504, 1511, 1556, 1598, 1750, 3041, 3045, 3050, 3052, 3053, 3065, 3104, 3110, 3111, 3115, 3145, 3152, 3255, 3269, 3278, 3663, 3664
Zero-point energy: 814.0 kJ/mol
Entropy at 298.15 K (vibrations below 60 cm^-1 counted as 60): 616.3 J/(mol K)
Rotational constants (GHz): 0.832, 0.099, 0.094

**CS[C@@]1(P(C)C)C[C@@](O)(CCC[C@]23CCCC[C@H]2CCOC3)[C@@H]1N, C19H36NO2PS**

60
C19H36NO2PS
H 4.257 -0.038 4.357
H -2.691 -0.107 -1.196
H -0.405 1.407 -5.186
C 3.128 -2.212 2.218
H -0.438 2.626 0.671
H -5.225 2.621 -4.000
H -0.342 -4.386 1.835
H 3.624 -2.603 1.328
H 1.413 -2.505 4.545
H 1.152 -4.280 2.741
H -0.889 -0.288 0.762
H 0.749 3.385 -1.838
C -0.302 0.156 -0.045
H -2.484 2.159 -5.552
H 3.045 -0.106 0.931
H -4.945 1.595 -2.596
H 0.278 1.211 -2.350
S -1.765 -0.020 -3.774
H 0.306 -0.324 2.745
H -3.122 3.809 -5.430
H -0.213 -0.598 -0.833
H -0.326 -0.311 -5.609
H -0.759 -3.615 4.175
H 0.596 0.294 -4.227
H 2.222 -1.131 -0.222
O -1.294 2.350 0.334
H 0.989 1.177 1.344
H 0.023 -2.257 0.765
C 2.185 -0.006 3.736
H -3.240 1.559 -0.878
C -2.439 3.088 -4.981
C 1.084 0.562 0.444
C 0.878 -2.711 1.268
C -1.904 1.408 -2.661
C -0.551 1.827 -2.004
H 2.384 0.860 3.102
H 3.376 -1.525 4.722
C -0.363 -2.924 3.429
C 0.341 -3.683 2.314
H -0.822 3.813 -1.675
C -0.331 0.400 -4.786
H -1.216 -2.378 3.014
C -2.425 0.947 -1.262
H 1.435 -3.250 0.496
C -1.086 1.323 -0.616
C -4.517 1.933 -3.539
C 0.601 -1.942 4.078
H -4.368 1.076 -4.197
N -0.185 3.211 -2.183
O 4.022 -1.269 2.782
C 2.082 -0.568 0.708
C 3.501 -0.725 3.983
C 1.158 -0.929 3.072
H 1.791 0.368 4.684
H -1.434 3.505 -5.012
H 1.540 1.208 -0.315
H 2.987 -3.041 2.920
P -2.949 2.838 -3.239
C 1.779 -1.595 1.823
H 0.106 -1.391 4.880

Harmonic vibrations (cm^-1): 2, 23, 29, 45, 52, 69, 87, 101, 134, 146, 162, 170, 176, 183, 188, 204, 212, 215, 233, 239, 243, 258, 269, 276, 302, 305, 313, 318, 319, 346, 358, 367, 385, 390, 402, 423, 435, 463, 488, 520, 535, 545, 574, 602, 613, 686, 708, 719, 729, 733, 768, 788, 796, 806, 833, 839, 849, 862, 865, 880, 887, 901, 909, 917, 939, 955, 965, 970, 972, 975, 987, 1000, 1005, 1014, 1019, 1023, 1037, 1065, 1071, 1092, 1100, 1115, 1116, 1118, 1145, 1153, 1159, 1178, 1185, 1200, 1205, 1223, 1239, 1252, 1257, 1268, 1278, 1280, 1298, 1299, 1305, 1321, 1322, 1326, 1332, 1343, 1347, 1356, 1361, 1372, 1377, 1380, 1384, 1387, 1398, 1406, 1407, 1412, 1420, 1422, 1463, 1468, 1472, 1475, 1478, 1481, 1485, 1486, 1488, 1491, 1497, 1499, 1500, 1502, 1503, 1511, 1517, 1657, 2993, 2999, 3003, 3009, 3014, 3020, 3020, 3022, 3023, 3027, 3029, 3033, 3035, 3043, 3052, 3060, 3069, 3071, 3073, 3075, 3077, 3079, 3081, 3084, 3095, 3104, 3110, 3116, 3123, 3126, 3132, 3135, 3162, 3494, 3584, 3814
Zero-point energy: 1403.7 kJ/mol
Entropy at 298.15 K (vibrations below 60 cm^-1 counted as 60): 725.1 J/(mol K)
Rotational constants (GHz): 0.438, 0.087, 0.086